## Computed tautomers (gas phase, 298.15 K, machine-learned potential, ±1.7 kJ/mol)

tautomer A: tautomer B | ΔH (A to B) (kJ/mol) | ΔG (A to B) (kJ/mol)
COC(=O)NC=C(C)O: COC(=O)NCC(C)=O | -30 | -37
COC(O)=NC=C(C)O: COC(=O)NCC(C)=O | -96 | -102
C=C(O)CNC(=O)OC: COC(=O)NCC(C)=O | -44 | -51
COC(O)=NCC(C)=O: COC(=O)NCC(C)=O | -81 | -88